Geometry, calculated (gas phase, Å, at the energy minimum)

CC(=O)OCNC(=O)c1cccc(S(C)(=O)=O)c1, C11H13NO5S:

31
C11H13NO5S
C -0.843 -3.304 3.429
H -0.840 4.589 1.607
C 1.001 2.706 -2.011
S -1.059 3.351 -0.336
C -0.181 3.885 1.102
H -0.767 0.554 -0.079
H 0.738 4.375 0.795
H 0.426 -3.929 -0.693
C 0.064 2.224 -1.104
H 0.072 -2.790 3.715
H 2.628 2.171 -3.301
N -0.270 -2.007 -0.597
C 0.880 -0.016 -1.379
O 1.871 -2.168 -1.322
C -0.013 0.873 -0.786
C 0.888 -1.487 -1.095
O -2.072 -2.462 1.537
H -1.675 -2.941 4.022
H -1.348 -3.757 -0.457
C 1.894 1.814 -2.593
O -2.199 2.603 0.102
H 0.018 3.026 1.736
O -0.145 -3.561 1.200
C -1.117 -3.052 1.980
C -0.365 -3.372 -0.208
O -1.208 4.483 -1.201
H -0.690 -4.367 3.597
H -1.067 -1.421 -0.424
H 2.531 -0.243 -2.704
C 1.839 0.465 -2.271
H 1.009 3.757 -2.261

Rotational constants (GHz): 0.564, 0.211, 0.165

CC(=O)OCNC(=O)c1cccc([N+](=O)[O-])c1, C10H10N2O5:

27
C10H10N2O5
O -1.781 1.944 -1.988
O -2.113 2.498 0.161
O 3.550 -3.474 -1.720
C 2.126 -3.132 0.554
H -4.321 1.602 -2.076
C -2.534 2.128 -1.063
H -0.535 3.095 1.254
O -0.048 1.001 2.347
N 3.044 -2.370 -1.595
H -4.347 1.309 -0.316
H 1.278 -3.650 2.450
H 0.238 -1.413 2.792
H 0.105 1.093 -0.796
C 0.930 -0.632 0.935
C -4.023 1.981 -1.106
C 1.669 -0.873 -0.219
N 0.041 1.479 0.130
C -0.691 2.693 0.261
C 1.389 -2.877 1.705
O 3.143 -1.458 -2.403
C 0.263 0.679 1.216
H -4.485 2.950 -0.924
C 2.253 -2.119 -0.382
H 1.830 -0.122 -0.978
H -0.382 3.387 -0.514
C 0.802 -1.634 1.898
H 2.599 -4.085 0.376

Rotational constants (GHz): 0.794, 0.231, 0.200

CC(=O)Oc1cccc(C(=O)NCC(=O)O)c1, C11H11NO5:

28
C11H11NO5
C -1.556 -2.746 -0.391
C -1.819 -2.723 0.975
N 0.375 1.525 1.512
C 0.437 -1.544 -4.349
O -0.801 -1.668 -2.363
C -0.970 -1.640 -0.982
H 0.031 -2.502 -4.668
H -2.282 -3.578 1.445
H -1.806 -3.602 -1.001
O -1.075 0.831 3.086
H -0.216 -0.764 -4.736
O 2.158 4.557 2.189
C 0.775 2.658 2.297
H 2.813 5.006 1.640
H 1.216 2.362 3.252
H -0.078 3.292 2.536
H -0.205 0.337 -0.750
H -1.690 -1.566 2.792
C -0.636 -0.515 -0.245
C -0.549 0.661 1.997
C -1.490 -1.608 1.731
C 1.787 3.454 1.523
O 1.422 -1.295 -2.165
O 2.225 3.150 0.444
H 1.443 -1.414 -4.730
H 0.920 1.320 0.691
C 0.459 -1.480 -2.854
C -0.888 -0.507 1.125

Rotational constants (GHz): 0.633, 0.262, 0.190

CC(=O)Oc1cccc(C(=O)NCC2CC2)c1, C13H15NO3:

32
C13H15NO3
C 1.328 -1.542 -0.217
H -2.281 4.732 -0.874
H -1.732 -2.005 2.844
H -0.220 -3.682 -0.172
C 3.601 1.419 -0.681
H -3.361 -1.703 2.087
C 3.141 0.133 -0.436
H -0.736 5.469 -1.361
H 3.819 -0.672 -0.191
O -0.938 2.824 0.192
C 0.877 0.862 -0.851
H -2.532 -2.656 -0.071
N 0.048 -1.670 0.214
C -1.955 -2.879 0.816
C -0.611 3.429 -0.790
C -2.600 -3.778 1.828
O 0.517 3.168 -1.508
H -0.177 0.658 -0.955
C 2.707 2.434 -1.005
H 4.658 1.637 -0.621
H 3.043 3.441 -1.205
C 1.778 -0.143 -0.508
C -2.467 -2.306 2.111
H -1.959 -4.453 2.374
O 2.070 -2.500 -0.366
C 1.356 2.141 -1.090
H -0.430 -0.855 0.560
C -1.352 4.573 -1.409
H 0.012 -3.310 1.527
H -1.546 4.362 -2.457
C -0.474 -2.967 0.608
H -3.584 -4.162 1.608

Rotational constants (GHz): 0.613, 0.264, 0.192

CC(=O)Oc1cccc(C(=O)NCF)c1, C10H10FNO3:

25
C10H10FNO3
C -0.238 -0.244 0.046
H 0.294 1.918 4.519
H -3.366 0.948 0.552
N 2.075 -0.728 -1.604
O -1.347 0.522 2.061
C -2.604 0.239 -1.344
O 0.685 -1.775 -3.063
C -0.549 1.398 4.081
H 3.059 -1.637 -3.144
O 0.598 1.679 1.983
H 4.063 -0.551 -2.116
H -0.675 0.420 4.540
C 3.260 -1.282 -2.139
C -2.524 0.538 0.013
H 0.655 -0.461 0.612
H -3.524 0.425 -1.878
C -1.509 -0.292 -2.009
H -1.552 -0.538 -3.059
C -0.321 -0.520 -1.316
C -1.343 0.289 0.692
F 3.684 -2.367 -1.383
H -1.465 1.961 4.248
H 2.136 -0.100 -0.824
C -0.325 1.241 2.609
C 0.835 -1.083 -2.077

Rotational constants (GHz): 0.852, 0.352, 0.261

CC(=O)Oc1cccc(C(=O)NCN(C)C)c1, C12H16N2O3:

33
C12H16N2O3
H 3.539 -2.480 -0.061
O 0.656 -3.013 -0.057
C 2.052 -1.473 -1.954
H 1.945 -1.153 -2.990
H -0.334 0.750 0.246
C -2.238 0.526 1.190
C -1.098 0.054 0.558
H 2.578 0.996 -0.829
C -3.222 -0.337 1.643
C -0.952 -1.317 0.364
C 0.252 -1.893 -0.318
H -1.914 4.342 1.911
H 2.843 -1.017 0.652
H 0.375 -0.231 -1.487
C -2.503 4.168 1.014
O -1.925 2.515 -0.637
C 3.311 0.522 -1.499
H 2.103 -2.558 -1.912
H -2.261 4.898 0.251
H -4.092 0.068 2.140
H -3.554 4.251 1.287
C -3.057 -1.707 1.463
H 4.558 -1.054 0.203
C -2.237 2.792 0.487
C 3.565 -1.393 -0.087
O -2.410 1.875 1.481
N 3.280 -0.927 -1.434
H 3.113 0.849 -2.520
H -1.773 -3.258 0.689
H -3.815 -2.387 1.824
C -1.925 -2.199 0.829
H 4.300 0.874 -1.212
N 0.842 -1.084 -1.238

Rotational constants (GHz): 0.648, 0.277, 0.209